## Proton affinities, computed (gas phase, 298.15 K, ±0.02 eV)

### N#Cc1ccc(F)nc1

ion formed: atom, proton affinity (eV)
N#Cc1ccc(F)[nH+]c1: N, 8.598
[NH+]#Cc1ccc(F)nc1: N, 8.084

### N#Cc1ccc(N)nc1

N#Cc1ccc(N)[nH+]c1: N, 9.257
[NH+]#Cc1ccc(N)nc1: N, 8.688
N#Cc1ccc([NH3+])nc1: N, 8.513

### N#Cc1ccc(O)nc1

N#Cc1ccc(O)[nH+]c1: N, 8.892
[NH+]#Cc1ccc(O)nc1: N, 8.357
N#Cc1ccc([OH2+])nc1: O, 7.124

### N#Cc1ccc(S)cn1

N#Cc1ccc(S)c[nH+]1: N, 9.016
[NH+]#Cc1ccc(S)cn1: N, 8.389
N#Cc1ccc([SH2+])cn1: S, 7.476

### N#Cc1ccc(S)nc1

N#Cc1ccc(S)[nH+]c1: N, 8.995
[NH+]#Cc1ccc(S)nc1: N, 8.333
N#Cc1ccc([SH2+])nc1: S, 7.650

### NCc1ccc(F)nc1

NCc1ccc(F)[nH+]c1: N, 9.437
[NH3+]Cc1ccc(F)nc1: N, 9.217

### NCc1ccc(N)nc1

NCc1ccc(N)[nH+]c1: N, 9.999
Nc1ccc(C[NH3+])cn1: N, 9.623
NCc1ccc([NH3+])nc1: N, 9.196

### NCc1ccc(O)nc1

NCc1ccc(O)[nH+]c1: N, 9.728
[NH3+]Cc1ccc(O)nc1: N, 9.437
NCc1ccc([OH2+])nc1: O, 7.824

### NCc1ccc(S)cn1

NCc1ccc(S)c[nH+]1: N, 10.086
[NH3+]Cc1ccc(S)cn1: N, 9.851
NCc1ccc([SH2+])cn1: S, 8.125

### Nc1ccc(Cl)cn1

Nc1ccc(Cl)c[nH+]1: N, 9.584
[NH3+]c1ccc(Cl)cn1: N, 8.876

### Nc1ccc(F)nc1

Nc1ccc(F)[nH+]c1: N, 9.417
[NH3+]c1ccc(F)nc1: N, 8.703

### Nc1ccc(N)nc1

Nc1ccc(N)[nH+]c1: N, 9.999
Nc1ccc([NH3+])nc1: N, 9.365
Nc1ccc([NH3+])cn1: N, 9.230